## Bonds broken and formed (calculated, gas phase, 298.15 K, bond dissociation enthalpies in kJ/mol, ±2 kJ/mol)

CCc1ccc(O)cc1 + CCl (chloromethane) → CC(C)c1ccc(O)cc1 + Cl (hydrogen chloride)
Broken: C-H in CCc1ccc(O)cc1 364.5, C-Cl in CCl (chloromethane) 349.7
Formed: C-C in CC(C)c1ccc(O)cc1 319.0, H-Cl in Cl (hydrogen chloride) 431.1
ΔH = 714.2 - 750.1 = -35.9 kJ/mol

COCC(N)CCC#N + ClCl (chlorine) → N#CCCC(N)Cl + COCCl
Broken: C-C in COCC(N)CCC#N 340.2, Cl-Cl in ClCl (chlorine) 242.0
Formed: C-Cl in N#CCCC(N)Cl 345.2, C-Cl in COCCl 349.0
ΔH = 582.2 - 694.2 = -112.0 kJ/mol